Distorted molecules: calculated positions (Å) and forces (eV/Å, ±0.009); atoms in the order of the SMILES, hydrogens last

# CC(C)CCOO

Energy above the relaxed shape: 3.02 eV

{"atoms": ["C", "C", "C", "C", "C", "O", "O", "H", "H", "H", "H", "H", "H", "H", "H", "H", "H", "H", "H"],
 "positions": [[0.75, -1.04, 1.33], [0.29, 0.32, 0.68], [1.57, 1.15, 0.66], [0.18, -0.02, -0.92], [-1.15, -0.92, -1.14], [-2.22, -0.27, -0.45], [-2.59, 0.81, -0.98], [1.03, -0.75, 2.25], [-0.16, -1.73, 1.5], [1.52, -1.53, 0.85], [-0.52, 0.73, 1.11], [2.42, 0.8, 0.26], [1.51, 2.09, 0.17], [1.79, 1.49, 1.66], [0.97, -0.44, -1.38], [0.03, 0.96, -1.52], [-1.02, -1.92, -0.66], [-1.23, -1.0, -2.1], [-3.47, 0.75, -1.49]],
 "forces": [[-5.49, 0.21, -1.14], [6.1, -3.63, -5.17], [-2.61, 2.15, 2.61], [-6.44, 2.59, 2.29], [3.27, 1.56, 5.69], [1.15, -7.67, 3.07], [-3.24, 7.58, -4.45], [1.36, 0.6, 3.71], [1.58, 0.91, -0.44], [1.49, -0.84, -1.31], [-2.46, 1.31, 1.04], [2.35, -2.23, -1.12], [-0.87, 1.2, -0.92], [0.44, -0.15, 0.75], [3.34, -1.95, -0.92], [-0.07, -1.22, 1.0], [-0.32, 0.88, -0.2], [-1.48, -0.55, -5.68], [1.92, -0.75, 1.2]]}

# C=C[C@H](OC(=O)CCC)S(C)(=O)=O

Energy above the relaxed shape: 3.93 eV

{"atoms": ["C", "C", "C", "O", "C", "O", "C", "C", "C", "S", "C", "O", "O", "H", "H", "H", "H", "H", "H", "H", "H", "H", "H", "H", "H", "H", "H"],
 "positions": [[0.4, 2.72, -1.4], [1.28, 2.36, -0.47], [1.18, 1.1, 0.32], [0.02, 0.37, 0.01], [-0.14, -0.83, -0.12], [1.25, -1.51, -0.23], [-1.16, -1.66, -0.16], [-1.1, -3.09, -0.68], [-0.8, -3.16, -2.17], [1.15, 1.43, 2.1], [-0.29, 2.42, 2.31], [2.31, 2.22, 2.39], [0.93, 0.18, 2.76], [-0.45, 2.1, -1.64], [0.53, 3.64, -1.95], [2.13, 2.98, -0.23], [2.07, 0.47, 0.2], [-1.85, -1.05, -0.75], [-1.52, -1.63, 0.87], [-0.33, -3.63, -0.12], [-2.05, -3.57, -0.47], [-0.76, -4.19, -2.51], [0.16, -2.7, -2.39], [-1.57, -2.64, -2.74], [-0.16, 3.37, 1.8], [-1.15, 1.88, 1.94], [-0.38, 2.58, 3.39]],
 "forces": [[-0.01, 0.0, -0.01], [-0.32, -0.12, -0.07], [0.91, -0.26, 0.07], [-3.02, 6.27, 0.6], [16.88, -6.13, -1.05], [-6.56, 2.64, 0.38], [-6.24, -1.84, 0.0], [0.65, -0.06, -0.07], [0.06, 0.09, -0.05], [-0.05, -0.18, 0.37], [0.01, 0.03, -0.03], [-0.12, -0.09, -0.19], [-0.04, 0.19, -0.09], [0.01, 0.04, -0.01], [0.0, -0.01, -0.01], [0.02, -0.08, 0.04], [-0.17, -0.22, -0.06], [-1.27, -0.36, -0.09], [-0.61, -0.2, 0.16], [0.01, 0.12, -0.04], [-0.03, 0.19, 0.03], [-0.04, -0.02, 0.03], [-0.01, 0.0, 0.1], [-0.03, -0.01, -0.02], [-0.02, 0.0, 0.0], [0.0, 0.03, 0.02], [0.0, -0.01, -0.01]]}

# N[C@](O)(CCCl)[N+](=O)[O-]

Energy above the relaxed shape: 3.67 eV

{"atoms": ["N", "C", "O", "C", "C", "Cl", "N", "O", "O", "H", "H", "H", "H", "H", "H", "H"],
 "positions": [[1.48, -0.67, -0.29], [0.23, -0.06, -0.41], [0.6, 1.32, -1.22], [-0.56, 0.06, 0.7], [0.09, 0.73, 1.79], [-1.03, 1.01, 3.3], [-0.53, -0.83, -1.61], [-0.7, -1.91, -1.33], [-1.22, -0.08, -2.33], [2.12, -0.7, -1.04], [1.26, -1.52, -0.03], [-0.31, 1.35, -1.75], [-0.83, -1.0, 1.14], [-1.6, 0.61, 0.33], [0.22, 1.85, 1.4], [1.03, 0.44, 2.01]],
 "forces": [[0.16, 4.02, 0.93], [6.36, 3.26, -9.09], [-3.86, -2.77, 1.13], [-7.26, -1.9, 2.89], [-2.61, 7.06, 0.26], [1.29, -0.8, -1.57], [-1.32, 8.58, 1.71], [-0.92, -7.71, -0.02], [0.46, -1.26, -0.72], [0.08, 0.62, -1.12], [-0.44, -5.65, 1.98], [2.71, 0.23, 1.22], [0.17, 1.6, -1.34], [2.51, -1.45, 1.27], [-0.09, -2.28, 1.1], [2.76, -1.56, 1.37]]}

# C=NOC(=O)CCCO

Energy above the relaxed shape: 1.45 eV

{"atoms": ["C", "N", "O", "C", "O", "C", "C", "C", "O", "H", "H", "H", "H", "H", "H", "H", "H", "H"],
 "positions": [[-3.68, 0.22, 1.2], [-2.82, 0.64, 0.4], [-1.78, -0.25, 0.39], [-0.7, 0.18, -0.39], [-0.59, 1.12, -0.92], [0.33, -0.95, -0.46], [1.65, -0.47, -1.03], [2.46, 0.26, 0.03], [1.72, 1.33, 0.74], [-4.6, 0.87, 1.33], [-3.58, -0.66, 1.71], [-0.09, -1.81, -1.09], [0.46, -1.44, 0.58], [2.32, -1.37, -1.27], [1.47, 0.19, -1.87], [2.78, -0.42, 0.93], [3.39, 0.73, -0.44], [1.18, 1.82, 0.02]],
 "forces": [[-2.81, 2.73, -0.22], [0.24, 1.15, -0.62], [1.38, -0.57, -0.51], [-0.51, -12.87, 6.26], [0.54, 12.43, -6.5], [-0.72, -2.23, 1.06], [1.23, -1.23, 0.97], [0.77, 0.96, 1.74], [-0.77, 0.22, -2.69], [1.21, -0.98, -0.17], [0.21, -2.04, 1.33], [0.32, 1.29, 0.64], [-0.14, 0.96, -1.49], [-1.15, 1.33, -0.22], [0.22, -0.24, -0.22], [-0.48, 1.04, -1.91], [-1.03, -0.73, 0.65], [1.5, -1.2, 1.9]]}

# OCCSSCC1CCC1

Energy above the relaxed shape: 0.45 eV

{"atoms": ["O", "C", "C", "S", "S", "C", "C", "C", "C", "C", "H", "H", "H", "H", "H", "H", "H", "H", "H", "H", "H", "H", "H", "H"],
 "positions": [[-0.07, -3.08, 0.49], [0.57, -2.67, 1.72], [2.0, -2.38, 1.59], [2.33, -1.01, 0.36], [1.4, 0.58, 1.25], [-0.25, 0.58, 0.49], [-0.26, 0.87, -1.01], [-1.72, 1.1, -1.53], [-1.46, 2.6, -1.36], [0.04, 2.33, -1.36], [0.24, -2.36, -0.16], [0.47, -3.61, 2.36], [0.04, -1.86, 2.23], [2.6, -3.21, 1.15], [2.46, -2.06, 2.48], [-0.76, -0.35, 0.72], [-0.8, 1.37, 1.05], [0.32, 0.11, -1.52], [-2.52, 0.66, -0.94], [-1.8, 0.8, -2.57], [-1.87, 3.25, -2.18], [-1.87, 3.03, -0.42], [0.62, 2.93, -0.58], [0.49, 2.43, -2.28]],
 "forces": [[1.32, 2.54, -0.87], [-1.09, -2.9, 0.61], [0.93, 0.29, -2.26], [-0.22, -0.19, 0.39], [0.12, -0.08, -0.15], [-0.59, 0.68, -0.02], [-0.16, -0.73, 0.66], [0.42, -0.18, 0.77], [-1.42, 1.41, -0.73], [-0.12, 1.03, 3.28], [-0.82, -1.73, 1.22], [0.03, 1.31, -0.51], [-0.16, 0.24, -0.07], [-0.49, 0.2, 0.25], [0.44, 0.32, 1.34], [0.05, -0.12, -0.08], [0.42, -0.41, -0.37], [0.06, -0.05, -0.1], [0.0, -0.08, -0.11], [-0.13, -0.02, -0.25], [0.42, -0.43, 0.58], [0.53, -0.53, -0.58], [-0.42, -0.87, -1.07], [0.89, 0.31, -1.92]]}

# C[C@H](CN)CCl

Energy above the relaxed shape: 0.15 eV

{"atoms": ["C", "C", "C", "N", "C", "Cl", "H", "H", "H", "H", "H", "H", "H", "H", "H", "H"],
 "positions": [[1.66, 0.01, -0.71], [0.49, -0.17, 0.25], [-0.72, -0.76, -0.48], [-1.87, -0.87, 0.41], [0.15, 1.11, 0.98], [-0.5, 2.38, -0.11], [2.47, 0.35, -0.24], [1.4, 0.71, -1.5], [1.92, -0.94, -1.18], [0.77, -0.88, 1.04], [-0.92, -0.16, -1.37], [-0.45, -1.76, -0.82], [-2.54, -1.53, 0.04], [-2.35, 0.02, 0.47], [1.03, 1.54, 1.45], [-0.61, 0.94, 1.74]],
 "forces": [[-2.84, -1.25, -1.71], [-0.06, 0.01, -0.04], [0.0, -0.03, 0.02], [-0.04, 0.01, 0.0], [0.02, -0.03, -0.01], [-0.01, 0.0, 0.0], [3.02, 1.3, 1.8], [-0.06, -0.03, -0.03], [-0.07, 0.0, -0.03], [0.01, 0.0, 0.0], [0.0, 0.01, -0.01], [0.0, 0.01, 0.0], [0.01, 0.01, 0.0], [0.01, -0.03, 0.0], [0.0, 0.01, 0.0], [0.0, 0.0, 0.01]]}